Reaction thermochemistry (calculated, gas phase, 298.15 K, ±0.03 eV)

reaction                                           reaction enthalpy (eV)
CC(=O)C1CC(N)C(=O)O1 + O → CC(O)(O)C1CC(N)C(=O)O1  -0.345
CC(=O)C1CC(N)OC1=O + C#N → CC(O)(C#N)C1CC(N)OC1=O  -0.526